# Computed conformers (isolated molecules, atoms numbered as in the SMILES, hydrogens last, from a machine-learned potential, ±0.4 kJ/mol)

## CS[C@@H]1CO[C@@H](S(C)(=O)=O)C1

conformer	shape	relative energy (kJ/mol)
1	C1-S2-C3-C4 -172°; O5-C6-S7-C8 -53°	0.0
2	C1-S2-C3-C4 -174°; O5-C6-S7-C8 -57°	0.8
3	C1-S2-C3-C4 -70°; O5-C6-S7-C8 -54°	1.4
4	C1-S2-C3-C4 60°; O5-C6-S7-C8 -56°	1.9
5	C1-S2-C3-C4 63°; O5-C6-S7-C8 -55°	3.1

## CS[C@@H]1CO[C@H](S(C)(=O)=O)C1

conformer	shape	relative energy (kJ/mol)
1	C1-S2-C3-C4 63°; O5-C6-S7-C8 55°	0.0
2	C1-S2-C3-C4 60°; O5-C6-S7-C8 56°	0.1
3	C1-S2-C3-C4 58°; O5-C6-S7-C8 55°	0.2
4	C1-S2-C3-C4 -72°; O5-C6-S7-C8 57°	3.6
5	C1-S2-C3-C4 -177°; O5-C6-S7-C8 57°	4.7

## CS[C@@H]1CO[C@H](SC)C1

conformer	shape	relative energy (kJ/mol)
1	C1-S2-C3-C4 66°; O5-C6-S7-C8 61°	0.0
2	C1-S2-C3-C4 -70°; O5-C6-S7-C8 63°	0.2
3	C1-S2-C3-C4 -176°; O5-C6-S7-C8 63°	1.9
4	C1-S2-C3-C4 56°; O5-C6-S7-C8 65°	7.7

## Cl[C@@H]1C[C@H](Br)CO1

conformer	shape	relative energy (kJ/mol)
1	differs in other angles	0.0
2	differs in other angles	0.2

## FC(F)(F)[C@@H]1C[C@@H](C2CC2)CO1

conformer	shape	relative energy (kJ/mol)
1	F1-C2-C5-C6 174°; C6-C7-C8-C9 -87°	0.0
2	F1-C2-C5-C6 60°; C6-C7-C8-C9 -157°	0.3
3	F1-C2-C5-C6 -180°; C6-C7-C8-C9 159°	3.2
4	F1-C2-C5-C6 175°; C6-C7-C8-C9 -28°	5.4
5	F1-C2-C5-C6 54°; C6-C7-C8-C9 71°	6.1

## FC(F)(F)[C@@H]1C[C@@H](Cc2ccccc2)CO1

conformer	shape	relative energy (kJ/mol)
1	F1-C2-C5-C6 60°; C6-C7-C8-C9 179°; C7-C8-C9-C10 78°	0.0
2	F1-C2-C5-C6 60°; C6-C7-C8-C9 -63°; C7-C8-C9-C10 103°	0.6
3	F1-C2-C5-C6 53°; C6-C7-C8-C9 -63°; C7-C8-C9-C10 104°	1.5
4	F1-C2-C5-C6 174°; C6-C7-C8-C9 179°; C7-C8-C9-C10 76°	1.5
5	F1-C2-C5-C6 -66°; C6-C7-C8-C9 58°; C7-C8-C9-C10 90°	4.6